## Calculated enthalpies of isomers of C11H11NO5 (isolated molecules, 298.15 K, ±0.7 kcal/mol)

| isomer | ΔH relative to the lowest isomer listed (kcal/mol) |
| --- | --- |
| CC(=O)OCC(=O)OC(=O)Cc1ccncc1 | 0.0 |
| O=C(CCc1ccccc1)OC(=O)C[N+](=O)[O-] | 63.9 |
| O=C(CCO)CC(=O)c1ccc([N+](=O)[O-])cc1 | 76.6 |
| O=C(/C=C/CO)OCc1ccc([N+](=O)[O-])cc1 | 83.0 |
| COCC(=O)CC(=O)c1ccc([N+](=O)[O-])cc1 | 89.2 |
| O=C(/C=C/[C@H](O)c1ccc([N+](=O)[O-])cc1)CO | 90.7 |